Isomers, calculated (gas phase, 298.15 K, from a machine-learned potential, ±0.2 kcal/mol)

C8H17NS

isomer                      enthalpy above the lowest of these (kcal/mol)
CC(C)[C@@H]1CCC[C@H](S)N1   0.0
CC(C)[C@@H]1CCC[C@@H](S)N1  3.0

C11H19NO

isomer                               enthalpy above the lowest of these (kcal/mol)
O/N=C\[C@@H]1CCC[C@@H]2CCCC[C@H]21   0.0
O/N=C/[C@@H]1CCC[C@H]2CCCC[C@@H]21   1.2
O/N=C\[C@@H]1CCC[C@@H]2CCCC[C@@H]21  3.0
O/N=C/[C@@H]1CCC[C@H]2CCCC[C@H]21    1.9